**Calculated geometry (gas phase, Å, at the energy minimum)**

**FC(F)(F)c1ccc([C@H]2C=C[C@@H](CCl)C=C2)cc1, C14H12ClF3**

30
C14H12ClF3
F -3.0981 -2.1898 3.6860
C -3.2848 -0.9180 3.3010
F -2.9089 -0.1491 4.3314
F -4.6009 -0.7495 3.1395
C -2.5128 -0.5956 2.0580
C -3.1571 -0.4746 0.8357
C -2.4114 -0.1990 -0.3070
C -1.0309 -0.0475 -0.2371
C -0.2125 0.2491 -1.4805
C 0.5082 1.5607 -1.3443
C 1.8230 1.7080 -1.4975
C 2.7535 0.5851 -1.8399
C 3.9566 0.5351 -0.9027
Cl 3.4904 0.2316 0.7947
C 2.0482 -0.7340 -1.9198
C 0.7331 -0.8821 -1.7714
C -0.3946 -0.1746 1.0004
C -1.1294 -0.4463 2.1429
H -4.2290 -0.5887 0.7748
H -2.9128 -0.0984 -1.2608
H -0.9220 0.3295 -2.3118
H -0.1012 2.4205 -1.0941
H 2.2670 2.6888 -1.3716
H 3.1986 0.7948 -2.8232
H 4.4933 1.4801 -0.9112
H 4.6339 -0.2666 -1.1846
H 2.6628 -1.6047 -2.1177
H 0.2934 -1.8692 -1.8486
H 0.6796 -0.0566 1.0593
H -0.6354 -0.5393 3.1000

Rotational constants (GHz): 0.811, 0.171, 0.153

**COC(=O)CC(=O)Br, C4H5BrO3**

13
C4H5BrO3
C 2.0632 0.1444 -0.6690
O 0.8354 -0.3180 -0.0876
C 0.0287 0.6521 0.3512
O 0.2887 1.8234 0.3306
C -1.2465 0.0660 0.9175
C -1.7974 -1.0433 0.0614
O -1.9863 -2.1646 0.3759
Br -2.2417 -0.4128 -1.7407
H 2.5828 -0.7487 -0.9934
H 1.8498 0.7975 -1.5105
H 2.6462 0.6861 0.0703
H -1.0434 -0.3470 1.9051
H -1.9794 0.8650 0.9894

Rotational constants (GHz): 2.125, 0.873, 0.791

**C=C[C@@H](OC(=O)CB(O)O)Oc1ccccc1, C11H13BO5**

30
C11H13BO5
C -1.7829 2.4361 1.3620
C -2.1549 1.1634 1.2724
C -1.3023 0.0923 0.6760
O -2.0365 -0.4961 -0.3783
C -1.5822 -1.7368 -0.7675
O -0.8905 -2.4208 -0.0670
C -1.9837 -2.0033 -2.1714
B -1.0410 -1.2042 -3.1796
O -0.2611 -0.1474 -2.8388
O -1.0443 -1.6291 -4.4710
O -0.1298 0.5937 0.0613
C 1.0547 0.5093 0.7581
C 1.1188 0.5401 2.1454
C 2.3649 0.4735 2.7651
C 3.5279 0.3953 2.0120
C 3.4457 0.3802 0.6219
C 2.2121 0.4330 -0.0098
H -0.8255 2.7659 0.9848
H -2.4324 3.1720 1.8114
H -3.1136 0.8270 1.6457
H -1.0270 -0.6757 1.4003
H -3.0047 -1.6563 -2.3370
H -1.9310 -3.0687 -2.3777
H -0.3136 0.1441 -1.9207
H -0.4698 -1.0901 -5.0193
H 0.2210 0.6353 2.7384
H 2.4179 0.4932 3.8443
H 4.4899 0.3487 2.5006
H 4.3448 0.3174 0.0258
H 2.1290 0.4079 -1.0873

Rotational constants (GHz): 0.683, 0.315, 0.259

**COC[C@@H](CO)CCC(C)=O, C8H16O3**

27
C8H16O3
C -0.1554 -0.1716 2.5357
O 0.2395 -0.4652 1.2107
C 1.3049 0.3837 0.7919
C 1.6008 0.1633 -0.6825
C 1.9509 -1.2945 -0.9765
O 0.8757 -2.2058 -0.8270
C 0.5567 0.7643 -1.6335
C -0.8891 0.3140 -1.4550
C -1.6015 0.9533 -0.2838
C -2.8235 0.2301 0.2171
O -1.2438 2.0085 0.1982
H -0.9422 -0.8707 2.8060
H -0.5354 0.8511 2.6000
H 0.6837 -0.2888 3.2268
H 2.1940 0.1501 1.3904
H 1.0248 1.4252 0.9728
H 2.5291 0.7172 -0.8655
H 2.7905 -1.5881 -0.3348
H 2.2813 -1.3854 -2.0113
H 0.4950 -2.0271 0.0395
H 0.5844 1.8505 -1.5331
H 0.8682 0.5299 -2.6533
H -0.9664 -0.7688 -1.3860
H -1.4682 0.6082 -2.3377
H -2.5264 -0.7462 0.6007
H -3.5170 0.0547 -0.6064
H -3.3104 0.8080 0.9968

Rotational constants (GHz): 1.371, 0.913, 0.768